# Electron affinities of radicals (computed, gas phase, 298.15 K, ±0.5 kcal/mol)

radical: anion | electron affinity (kcal/mol)
- [CH2]C(=O)OCCN(C)C: [CH2-]C(=O)OCCN(C)C | 42.6
- [S]c1cccc(Cl)c1: [S-]c1cccc(Cl)c1 | 61.0
- [NH]C(=O)COC(=O)O: [NH-]C(=O)COC(=O)O | 74.6
- NC(=O)[CH]OC(=O)O: NC(=O)[CH-]OC(=O)O | 39.2
- NC(=O)COC([O])=O: NC(=O)COC(=O)[O-] | 98.0
- [CH2]C(=O)OC1C(=O)NC(=O)C1CO: [CH2-]C(=O)OC1C(=O)NC(=O)C1CO | 62.0
- CC(=O)O[C]1C(=O)NC(=O)C1CO: CC(=O)O[C-]1C(=O)NC(=O)C1CO | 55.8
- CC(=O)OC1C(=O)[N]C(=O)C1CO: CC(=O)OC1C(=O)[N-]C(=O)C1CO | 106.6
- CC(=O)OC1[C](CO)C(=O)NC1=O: CC(=O)OC1C(=O)NC(=O)[C-]1CO | 61.8
- CC(=O)OC1C(=O)NC(=O)C1C[O]: CC(=O)OC1C(=O)NC(=O)C1C[O-] | 62.2
- C=CCC(C)[CH]S(C)(=O)=O: C=CCC(C)[CH-]S(C)(=O)=O | 46.8
- [CH2]S(=O)(=O)CC(C)CC=C: C=CCC(C)CS([CH2-])(=O)=O | 52.5
- [O]c1cocc1C(F)(F)F: [O-]c1cocc1C(F)(F)F | 54.7
- COC(=O)[C]1CCCC1S: COC(=O)[C-]1CCCC1S | 40.7
- COC(=O)C1CCCC1[S]: COC(=O)C1CCCC1[S-] | 53.6
- O=C([CH]OC(=O)c1cn[nH]c1)Oc1ncc(OC(F)(F)F)cn1: O=C([CH-]OC(=O)c1cn[nH]c1)Oc1ncc(OC(F)(F)F)cn1 | 58.6
- O=C(COC(=O)C1=C[N]N=C1)Oc1ncc(OC(F)(F)F)cn1: O=C(COC(=O)c1cn[n-]c1)Oc1ncc(OC(F)(F)F)cn1 | 87.7
- [NH]C(=O)CNS(=O)(=O)c1cccc([N+](=O)[O-])c1: [NH-]C(=O)CNS(=O)(=O)c1cccc([N+](=O)[O-])c1 | 89.7
- NC(=O)[CH]NS(=O)(=O)c1cccc([N+](=O)[O-])c1: NC(=O)[CH-]NS(=O)(=O)c1cccc([N+](=O)[O-])c1 | 54.5
- NC(=O)C[N]S(=O)(=O)c1cccc([N+](=O)[O-])c1: NC(=O)C[N-]S(=O)(=O)c1cccc([N+](=O)[O-])c1 | 91.8